Effects of one substituent (calculated, gas phase, 298.15 K, ±2 kJ/mol)

**Bond dissociation enthalpy**

substituent,molecule,product,bond dissociation enthalpy (kJ/mol)
isopropenyl,C=C(C)COCB(O)O,[CH2]C(=C)C + [O]CB(O)O,295.5
4-(trifluoromethyl)phenyl,OB(O)COCc1ccc(C(F)(F)F)cc1,[O]CB(O)O + [CH2]c1ccc(C(F)(F)F)cc1,296.6
phenyl,OB(O)COCc1ccccc1,[O]CB(O)O + [CH2]c1ccccc1,297.6
H,COCB(O)O,[CH3] + [O]CB(O)O,342.2
methoxy,COCOCB(O)O,[CH2]OC + [O]CB(O)O,363.0
phenoxy,OB(O)COCOc1ccccc1,[O]CB(O)O + [CH2]Oc1ccccc1,364.6

substituent,molecule,product,bond dissociation enthalpy (kJ/mol)
tert-butyl,CC(C)(C)Cc1cccc(CC(=O)O)c1,CC(C)(C)Cc1c[c]cc(CC(=O)O)c1 + [H],470.8
ethyl,CCCc1cccc(CC(=O)O)c1,CCCc1c[c]cc(CC(=O)O)c1 + [H],471.0
H,Cc1cccc(CC(=O)O)c1,Cc1c[c]cc(CC(=O)O)c1 + [H],471.0
phenoxy,O=C(O)Cc1cccc(COc2ccccc2)c1,O=C(O)Cc1c[c]cc(COc2ccccc2)c1 + [H],471.7
acetoxy,CC(=O)OCc1cccc(CC(=O)O)c1,CC(=O)OCc1c[c]cc(CC(=O)O)c1 + [H],471.9
chloro,O=C(O)Cc1cccc(CCl)c1,O=C(O)Cc1c[c]cc(CCl)c1 + [H],472.7
nitro,O=C(O)Cc1cccc(C[N+](=O)[O-])c1,O=C(O)Cc1c[c]cc(C[N+](=O)[O-])c1 + [H],473.8

**Hydrogenation of the C=C bond with [H][H]**

substituent,molecule,product,reaction enthalpy (kJ/mol)
hydroxy,C=CC(O)OC(=O)CCC#N,CCC(O)OC(=O)CCC#N,-139.3
4-cyanophenyl,C=CC(OC(=O)CCC#N)c1ccc(C#N)cc1,CCC(OC(=O)CCC#N)c1ccc(C#N)cc1,-135.6
H,C=CCOC(=O)CCC#N,CCCOC(=O)CCC#N,-133.2
cyclobutyl,C=CC(OC(=O)CCC#N)C1CCC1,CCC(OC(=O)CCC#N)C1CCC1,-131.4
ethyl,C=CC(CC)OC(=O)CCC#N,CCC(CC)OC(=O)CCC#N,-130.2
methoxymethyl,C=CC(COC)OC(=O)CCC#N,CCC(COC)OC(=O)CCC#N,-130.2